Calculated positions (Å) and forces (kJ/mol/Å, ±0.9), a distorted molecule. Atoms in the order of the SMILES, hydrogens last

## CCOCB(O)O

Energy above the relaxed shape: 97.5 kJ/mol

atom x y z Fx Fy Fz
C1 2.187 0.525 1.332 156.2 -155.0 17.8
C2 0.748 0.488 1.197 -227.1 719.6 -107.2
O3 0.276 -0.011 0.028 7.5 -185.5 -120.2
C4 -1.124 0.089 -0.198 2.5 0.0 27.4
B5 -1.471 -0.766 -1.479 2.7 -4.1 -1.8
O6 -0.494 -1.443 -2.134 -0.7 0.3 -2.1
O7 -2.758 -0.820 -1.913 2.1 1.3 0.2
H8 2.710 0.922 0.465 -23.5 1.2 -4.8
H9 2.534 1.052 2.219 -27.8 -3.1 -2.2
H10 2.436 -0.529 1.435 87.7 -12.9 6.9
H11 0.163 0.320 2.054 -53.3 -121.7 115.9
H12 0.436 1.759 1.062 60.8 -248.3 64.5
H13 -1.678 -0.276 0.676 2.1 1.3 -4.4
H14 -1.417 1.138 -0.334 10.4 6.2 7.0
H15 0.348 -1.295 -1.692 -0.2 -0.1 0.8
H16 -2.848 -1.365 -2.697 0.3 0.9 2.1